**Electron affinities of radicals (calculated, gas phase, 298.15 K, from a machine-learned potential, ±2 kJ/mol)**

radical: anion | electron affinity (kJ/mol)
[CH2]C(=O)CC(=S)OCC(F)F: [CH2-]C(=O)CC(=S)OCC(F)F | 238.3
CC(=O)[CH]C(=S)OCC(F)F: CC(=O)[CH-]C(=S)OCC(F)F | 306.6